Computed positions (Å) and forces (eV/Å, ±0.009), distorted molecules. Atoms in the order of the SMILES, hydrogens last

CO/C(Cc1ccc(N)cc1)=N/CCl

Energy above the relaxed shape: 0.38 eV

atom  x (Å)  y (Å)  z (Å)  Fx (eV/Å)  Fy (eV/Å)  Fz (eV/Å)
C1    1.53   -3.57  -0.69  0.01       0.01       0.01
O2    1.13   -2.34  -1.29  0.02       0.02       0.01
C3    1.47   -1.23  -0.62  -0.01      -0.07      0.01
C4    0.99   0.01   -1.33  -0.15      -0.12      0.01
C5    -0.23  0.60   -0.67  1.35       1.87       -0.06
C6    -1.36  -0.07  -0.39  0.16       -6.46      -1.74
C7    -2.49  0.37   0.19   -1.43      1.70       1.02
C8    -2.51  1.72   0.55   -0.38      0.22       0.21
N9    -3.67  2.29   1.10   0.03       0.05       0.03
C10   -1.39  2.50   0.30   0.04       0.06       0.01
C11   -0.26  1.95   -0.30  0.30       0.39       -0.02
N12   2.11   -1.32  0.48   -0.01      0.02       -0.02
C13   2.41   -0.11  1.18   -0.01      0.00       0.02
Cl14  3.81   0.79   0.47   0.01       -0.01      -0.01
H15   1.06   -3.69  0.28   0.00       0.00       -0.01
H16   2.61   -3.61  -0.57  -0.02      -0.01      0.00
H17   1.19   -4.34  -1.38  -0.01      -0.01      -0.01
H18   0.78   -0.26  -2.36  -0.01      0.00       0.01
H19   1.80   0.75   -1.33  -0.05      0.00       0.02
H20   -1.36  -1.22  -0.69  0.00       2.39       0.62
H21   -3.36  -0.24  0.37   0.14       -0.12      -0.08
H22   -4.25  1.64   1.59   0.02       0.02       -0.02
H23   -3.50  3.12   1.65   -0.02      0.00       -0.01
H24   -1.39  3.55   0.57   0.00       -0.03      -0.01
H25   0.60   2.57   -0.49  0.00       0.07       0.02
H26   2.72   -0.35  2.19   0.00       0.00       -0.01
H27   1.58   0.60   1.21   0.00       0.00       0.00

C(=C/c1ccco1)/OCc1ccncc1

Energy above the relaxed shape: 1.30 eV

atom  x (Å)  y (Å)  z (Å)  Fx (eV/Å)  Fy (eV/Å)  Fz (eV/Å)
C1    -1.39  -1.06  0.09   -0.57      1.93       -4.80
C2    -1.21  -1.11  1.32   0.19       -9.57      5.35
C3    -0.98  -0.34  2.41   0.46       3.38       1.52
C4    -0.93  1.03   2.45   0.11       0.34       0.63
C5    -0.64  1.38   3.80   -0.01      0.14       -0.07
C6    -0.54  0.22   4.49   -0.02      0.05       -0.12
O7    -0.74  -0.84  3.66   -0.10      -0.45      -0.42
O8    -1.42  0.22   -0.39  -0.17      0.75       -1.44
C9    -1.14  0.33   -1.77  0.00       0.12       0.08
C10   0.32   0.13   -2.09  -0.02      0.01       -0.03
C11   0.72   -0.12  -3.39  0.01       0.01       0.01
C12   2.08   -0.27  -3.66  0.00       -0.01      0.00
N13   3.03   -0.20  -2.72  0.00       0.00       -0.04
C14   2.62   0.03   -1.47  0.05       0.00       0.04
C15   1.29   0.20   -1.10  -0.04      0.00       0.02
H16   -1.53  -1.84  -0.65  0.02       -0.11      0.33
H17   -1.24  -2.36  1.69   0.08       3.47       -0.98
H18   -1.09  1.68   1.61   0.00       -0.03      -0.01
H19   -0.53  2.37   4.21   0.01       0.01       0.04
H20   -0.34  -0.02  5.51   -0.01      -0.02      -0.01
H21   -1.75  -0.39  -2.33  -0.01      0.00       -0.03
H22   -1.45  1.33   -2.06  0.01       0.00       -0.04
H23   0.00   -0.19  -4.20  0.00       0.00       0.00
H24   2.42   -0.46  -4.67  0.01       0.01       0.01
H25   3.40   0.08   -0.73  -0.01      0.00       -0.01
H26   1.03   0.38   -0.07  0.01       0.00       -0.03